Computed proton affinities (gas phase, 298.15 K, machine-learned potential, ±0.5 kcal/mol)

NC=CC=CN:

| ion formed | atom | proton affinity (kcal/mol) |
| --- | --- | --- |
| NC=CC=C[NH3+] | N | 217.0 |

CN(C)C=CCC(=O)O:

| ion formed | atom | proton affinity (kcal/mol) |
| --- | --- | --- |
| C[NH+](C)C=CCC(=O)O | N | 222.2 |

COC1CCNC1NN:

| ion formed | atom | proton affinity (kcal/mol) |
| --- | --- | --- |
| COC1CC[NH2+]C1NN | N | 235.4 |
| COC1CCNC1[NH2+]N | N | 231.0 |
| COC1CCNC1N[NH3+] | N | 230.9 |